Reaction enthalpies from bond strengths (calculated, isolated molecules, 298.15 K, bond dissociation enthalpies in kcal/mol, ±0.5 kcal/mol)

C=C(C)CC(=O)CCC + hydrogen peroxide, OO → CCCC(=O)O + C=C(C)CO; broken C-C in C=C(C)CC(=O)CCC 70.6, O-O in hydrogen peroxide, OO 50.1; formed C-O in CCCC(=O)O 109.4, C-O in C=C(C)CO 80.8; ΔH 120.7 - 190.2 = -69.5 kcal/mol